Calculated reaction thermochemistry (isolated molecules, 298.15 K, from a machine-learned potential, ±0.03 eV):

| reaction | heat of reaction (eV) | Gibbs energy of reaction (eV) |
| --- | --- | --- |
| CS(=O)(=O)CNC(=O)c1cccc(Cl)c1 + ClCl ⇌ O=C(NCS(=O)(=O)CCl)c1cccc(Cl)c1 + Cl | -0.955 | -0.909 |
| CCC(F)Br + ClCl ⇌ FC(Br)CCCl + Cl | -1.208 | -1.177 |
| COOCCCC#N + C ⇌ CCC#N + CCOOC | 0.154 | 0.049 |
| CSCN=Cc1ccc(Cl)cc1 + O[N+](=O)[O-] ⇌ CSCN=Cc1ccc(Cl)cc1[N+](=O)[O-] + O | -1.071 | -1.002 |